Computed geometry and vibrations (isolated molecules, Å, at the energy minimum):

C[C@H](CC1CC1)N(C)C, C8H17N

26
C8H17N
C 0.3923 0.6750 -2.4857
C -0.3758 -0.3553 1.0276
H 0.9014 1.5716 -2.8383
C -1.9071 -0.7369 -0.9270
H 2.1080 -0.0883 3.4698
C -0.7822 2.0025 -0.8988
H -0.7728 -1.2956 1.4214
H 1.5243 0.7242 1.1753
C 1.0327 -0.1737 1.5211
C -0.4806 -0.3945 -0.4949
H -1.7295 1.9490 -1.4545
H -2.1762 -1.7300 -0.5684
C 1.3997 -0.6612 2.8913
H -1.0107 2.1443 0.1556
H -2.0135 -0.7341 -2.0114
H -0.2437 2.8838 -1.2450
C 1.9071 -1.3855 1.6710
H -1.0216 0.4337 1.4230
H 2.9550 -1.2973 1.4289
H 1.0674 -0.1710 -2.6078
H 0.6251 -1.1432 3.4703
H 1.4675 -2.3467 1.4443
N 0.0604 0.8360 -1.0841
H 0.1833 -1.1922 -0.8408
H -0.4851 0.5149 -3.1307
H -2.6255 -0.0293 -0.5123

Frequencies (harmonic, cm-1): 40, 62, 105, 148, 219, 248, 258, 265, 301, 331, 354, 412, 441, 526, 539, 754, 784, 809, 842, 894, 910, 940, 984, 999, 1042, 1057, 1071, 1073, 1108, 1121, 1142, 1152, 1174, 1193, 1203, 1225, 1242, 1291, 1304, 1320, 1370, 1400, 1414, 1430, 1442, 1469, 1474, 1486, 1493, 1498, 1504, 1509, 1518, 1519, 1526, 2944, 2956, 3019, 3028, 3037, 3059, 3067, 3076, 3112, 3115, 3116, 3124, 3136, 3142, 3182, 3222, 3236
Zero-point energy: 631 kJ/mol
Entropy at 298.15 K (vibrations below 60 cm^-1 counted as 60): 422.4 J/(mol K)
Rotational constants (GHz): 2.656, 0.907, 0.853

C[C@H](CC1CC1)OS(C)(=O)=O, C7H14O3S

25
C7H14O3S
H -2.3222 1.7598 -0.6205
H -3.0336 0.6419 0.5523
H -0.1205 1.9629 0.6932
O -0.2063 0.2514 -1.2235
O 0.9521 -1.9122 -1.2818
H 1.7272 0.1716 0.6248
H 2.6825 0.6210 2.8841
H 1.0442 -1.2764 -4.0530
O -1.2449 -1.6642 -2.3503
H 0.0985 0.2342 -3.9151
C 1.0173 -0.7968 2.4635
H 0.0695 -1.0482 2.9184
C -0.2778 0.9441 1.0566
H 1.6880 -1.6294 2.3214
H -1.0830 -0.8847 0.2836
C -2.3944 0.7132 -0.3271
S 0.0189 -1.1044 -1.9954
C 1.0248 0.2976 1.4369
C 0.7954 -0.4314 -3.4170
H -0.9220 1.0117 1.9374
H 1.6945 0.0913 -3.1069
H 1.0540 1.1869 3.4660
C 1.6097 0.5481 2.7949
H -2.8472 0.1458 -1.1363
C -1.0246 0.1660 -0.0062

Frequencies (harmonic, cm-1): 24, 41, 62, 102, 149, 158, 205, 238, 267, 270, 322, 360, 377, 439, 457, 525, 533, 564, 752, 780, 805, 812, 845, 901, 913, 949, 953, 987, 992, 1000, 1038, 1053, 1076, 1136, 1152, 1161, 1187, 1203, 1215, 1233, 1283, 1306, 1366, 1382, 1391, 1410, 1422, 1439, 1465, 1468, 1472, 1479, 1496, 1509, 1521, 3028, 3046, 3064, 3075, 3079, 3125, 3140, 3145, 3145, 3177, 3180, 3190, 3228, 3241
Zero-point energy: 553 kJ/mol
Entropy at 298.15 K (vibrations below 60 cm^-1 counted as 60): 463.5 J/(mol K)
Rotational constants (GHz): 1.565, 0.628, 0.527